Deprotonation enthalpies (computed, isolated molecules, 298.15 K, ±0.6 kcal/mol):

**CC(=O)CC=CC(=O)Cc1cccs1**

| ion formed | atom | deprotonation enthalpy (kcal/mol) |
| --- | --- | --- |
| CC(=O)[CH-]C=CC(=O)Cc1cccs1 | C | 331.3 |
| CC(=O)CC=CC(=O)[CH-]c1cccs1 | C | 340.3 |
| [CH2-]C(=O)CC=CC(=O)Cc1cccs1 | C | 352.9 |

**C#CN1CCC(C#N)CC1=O**

| ion formed | atom | deprotonation enthalpy (kcal/mol) |
| --- | --- | --- |
| C#CN1CCC(C#N)[CH-]C1=O | C | 353.1 |
| C#CN1CC[C-](C#N)CC1=O | C | 359.3 |
| [C-]#CN1CCC(C#N)CC1=O | C | 367.1 |

**COc1c(C(O)c2ccncc2)ccc(Oc2nnsn2)c1C**

| ion formed | atom | deprotonation enthalpy (kcal/mol) |
| --- | --- | --- |
| COc1c(C([O-])c2ccncc2)ccc(Oc2nnsn2)c1C | O | 352.9 |

**COc1cc(-c2ccccc2)cc(O)n1**

| ion formed | atom | deprotonation enthalpy (kcal/mol) |
| --- | --- | --- |
| COc1cc(-c2ccccc2)cc([O-])n1 | O | 342.9 |

**C#Cc1nc(O)cc(Cc2ccccc2)n1**

| ion formed | atom | deprotonation enthalpy (kcal/mol) |
| --- | --- | --- |
| C#Cc1nc([O-])cc(Cc2ccccc2)n1 | O | 333.3 |
| [C-]#Cc1nc(O)cc(Cc2ccccc2)n1 | C | 364.4 |

**COC1CCNC1C=C[Si](C)(C)C**

| ion formed | atom | deprotonation enthalpy (kcal/mol) |
| --- | --- | --- |
| COC1CC[N-]C1C=C[Si](C)(C)C | N | 383.0 |

**COC(=O)CNC(=O)OCSC**

| ion formed | atom | deprotonation enthalpy (kcal/mol) |
| --- | --- | --- |
| COC(=O)C[N-]C(=O)OCSC | N | 349.3 |
| COC(=O)[CH-]NC(=O)OCSC | C | 359.7 |

**C=CC(O)CC(=O)CCCO**

| ion formed | atom | deprotonation enthalpy (kcal/mol) |
| --- | --- | --- |
| C=CC(O)[CH-]C(=O)CCCO | C | 344.8 |
| C=CC(O)CC(=O)[CH-]CCO | C | 346.3 |
| C=CC([O-])CC(=O)CCCO | O | 359.4 |

**C=CCCC(C#N)CC#N**

| ion formed | atom | deprotonation enthalpy (kcal/mol) |
| --- | --- | --- |
| C=CCCC(C#N)[CH-]C#N | C | 359.2 |
| C=CCC[C-](C#N)CC#N | C | 360.5 |

**CC(C)(C)CC(=O)NCCN**

| ion formed | atom | deprotonation enthalpy (kcal/mol) |
| --- | --- | --- |
| CC(C)(C)CC(=O)[N-]CCN | N | 354.9 |
| CC(C)(C)[CH-]C(=O)NCCN | C | 371.0 |
| CC(C)(C)CC(=O)NCC[NH-] | N | 379.1 |

**CS(=O)CN=Cc1ccc(C#N)cc1**

| ion formed | atom | deprotonation enthalpy (kcal/mol) |
| --- | --- | --- |
| CS(=O)[CH-]N=Cc1ccc(C#N)cc1 | C | 341.3 |
| [CH2-]S(=O)CN=Cc1ccc(C#N)cc1 | C | 364.7 |

**CC(=O)Nc1[nH]nnc1C(=O)Nc1cccc2nnccc12**

| ion formed | atom | deprotonation enthalpy (kcal/mol) |
| --- | --- | --- |
| CC(=O)Nc1[n-]nnc1C(=O)Nc1cccc2nnccc12 | N | 326.9 |
| CC(=O)[N-]c1[nH]nnc1C(=O)Nc1cccc2nnccc12 | N | 327.0 |
| CC(=O)Nc1[nH]nnc1C(=O)[N-]c1cccc2nnccc12 | N | 328.9 |
| [CH2-]C(=O)Nc1[nH]nnc1C(=O)Nc1cccc2nnccc12 | C | 344.6 |